Electron affinities of radicals (computed, isolated molecules, 298.15 K, from a machine-learned potential, ±2 kJ/mol)

radical	anion	electron affinity (kJ/mol)
[O]CCc1cccc(S)c1	[O-]CCc1cccc(S)c1	216
OCCc1cccc([S])c1	OCCc1cccc([S-])c1	245
[O]Cc1cccc(-c2ccccc2)c1	[O-]Cc1cccc(-c2ccccc2)c1	217
[O]Cc1cccc(C(F)(F)F)c1	[O-]Cc1cccc(C(F)(F)F)c1	238
[O]Cc1cccc(C2CCC2)c1	[O-]Cc1cccc(C2CCC2)c1	206